Computed conformers (isolated molecules, atoms numbered as in the SMILES, hydrogens last, from a machine-learned potential, ±0.004 eV)

NCc1cc2ccccc2cc1/N=C/c1nnns1

conformer	shape	ΔE (eV)
1	H20-N1-C2-C3 57°; N1-C2-C3-C4 -109°; C11-C12-N13-C14 -43°; N13-C14-C15-N16 -179°	0.000
2	H20-N1-C2-C3 -65°; N1-C2-C3-C4 -109°; C11-C12-N13-C14 40°; N13-C14-C15-N16 -179°	0.015

NCc1cc2ccccc2cc1/N=C\c1nnns1

conformer	shape	ΔE (eV)
1	H20-N1-C2-C3 -60°; N1-C2-C3-C4 -113°; C11-C12-N13-C14 -83°; N13-C14-C15-N16 -175°	0.000
2	H20-N1-C2-C3 171°; N1-C2-C3-C4 -11°; C11-C12-N13-C14 -85°; N13-C14-C15-N16 -175°	0.026
3	H20-N1-C2-C3 -180°; N1-C2-C3-C4 -110°; C11-C12-N13-C14 -86°; N13-C14-C15-N16 -175°	0.049

CCCC(OC)(OC)C(C)=O

conformer	shape	ΔE (eV)
1	C1-C2-C3-C4 178°; C2-C3-C4-O5 -177°; C3-C4-O5-C6 -174°; C3-C4-O7-C8 -58°; C3-C4-C9-C10 -116°	0.000
2	C1-C2-C3-C4 -174°; C2-C3-C4-O5 66°; C3-C4-O5-C6 180°; C3-C4-O7-C8 -59°; C3-C4-C9-C10 -82°	0.029
3	C1-C2-C3-C4 -178°; C2-C3-C4-O5 -51°; C3-C4-O5-C6 -60°; C3-C4-O7-C8 -47°; C3-C4-C9-C10 -157°	0.059
4	C1-C2-C3-C4 -64°; C2-C3-C4-O5 78°; C3-C4-O5-C6 180°; C3-C4-O7-C8 -59°; C3-C4-C9-C10 -79°	0.064
5	C1-C2-C3-C4 -179°; C2-C3-C4-O5 57°; C3-C4-O5-C6 57°; C3-C4-O7-C8 179°; C3-C4-C9-C10 -60°	0.074

C#C/C=C/[C@H](C=O)P(C)C

conformer	shape	ΔE (eV)
1	C3-C4-C5-C6 -144°; C4-C5-C6-O7 -23°; C4-C5-P8-C9 42°	0.000
2	C3-C4-C5-C6 -131°; C4-C5-C6-O7 143°; C4-C5-P8-C9 -67°	0.030
3	C3-C4-C5-C6 -153°; C4-C5-C6-O7 -30°; C4-C5-P8-C9 60°	0.043
4	C3-C4-C5-C6 33°; C4-C5-C6-O7 -117°; C4-C5-P8-C9 -48°	0.114

CC(=O)N[C@@H]1C=C[C@H](c2ccc(F)cc2)C=C1

conformer	shape	ΔE (eV)
1	C1-C2-N4-C5 -174°; C2-N4-C5-C6 -153°; C7-C8-C9-C10 -68°	0.000
2	C1-C2-N4-C5 174°; C2-N4-C5-C6 -87°; C7-C8-C9-C10 120°	0.001
3	C1-C2-N4-C5 178°; C2-N4-C5-C6 64°; C7-C8-C9-C10 119°	0.057
4	C1-C2-N4-C5 -15°; C2-N4-C5-C6 -86°; C7-C8-C9-C10 -57°	0.125

C[C@H]([C@H]1CCCCNC1)n1cccn1

conformer	shape	ΔE (eV)
1	C1-C2-C3-C4 56°; C1-C2-N10-C11 -115°	0.000
2	C1-C2-C3-C4 54°; C1-C2-N10-C11 -111°	0.019
3	C1-C2-C3-C4 171°; C1-C2-N10-C11 -128°	0.019
4	C1-C2-C3-C4 170°; C1-C2-N10-C11 -122°	0.033
5	C1-C2-C3-C4 -68°; C1-C2-N10-C11 19°	0.037